Conformers (computed, gas phase, atoms numbered as in the SMILES, hydrogens last, ±0.004 eV)

NC(=O)[C@H]1C[C@@H](Br)CCC1=O:

conformer: shape | energy above the lowest (eV)
1: H12-N1-C2-O3 5°; N1-C2-C4-C5 -114°; hydrogen bond N1-H···O11 1.93 Å | 0.000
2: H12-N1-C2-O3 166°; N1-C2-C4-C5 -158°; hydrogen bond N1-H···O11 2.17 Å | 0.084
3: H12-N1-C2-O3 -161°; N1-C2-C4-C5 -172°; hydrogen bond N1-H···O11 1.98 Å | 0.124

NC(=O)[C@H]1C[C@H](C2CC2)CCC1=O:

1: H14-N1-C2-O3 0°; N1-C2-C4-C5 -178°; C5-C6-C7-C8 152° | 0.000
2: H14-N1-C2-O3 169°; N1-C2-C4-C5 -109°; C5-C6-C7-C8 152°; hydrogen bond N1-H···O13 1.92 Å | 0.048
3: H14-N1-C2-O3 2°; N1-C2-C4-C5 -176°; C5-C6-C7-C8 -81° | 0.084

NC(=O)[C@H]1C[C@@H](C2CC2)CCC1=O:

1: H14-N1-C2-O3 170°; N1-C2-C4-C5 -110°; C5-C6-C7-C8 -152°; hydrogen bond N1-H···O13 1.92 Å | 0.000
2: H14-N1-C2-O3 5°; N1-C2-C4-C5 -113°; C5-C6-C7-C8 -33°; hydrogen bond N1-H···O13 1.92 Å | 0.071
3: H14-N1-C2-O3 -164°; N1-C2-C4-C5 176°; C5-C6-C7-C8 -84°; hydrogen bond N1-H···O13 2.16 Å | 0.129

NC(=O)[C@H]1C[C@@H](Cc2ccccc2)CCC1=O:

1: H18-N1-C2-O3 170°; N1-C2-C4-C5 -109°; C5-C6-C7-C8 -175°; C6-C7-C8-C9 -103°; hydrogen bond N1-H···O17 1.93 Å | 0.000
2: H18-N1-C2-O3 169°; N1-C2-C4-C5 -109°; C5-C6-C7-C8 -63°; C6-C7-C8-C9 -78°; hydrogen bond N1-H···O17 1.93 Å | 0.018
3: H18-N1-C2-O3 168°; N1-C2-C4-C5 -108°; C5-C6-C7-C8 -65°; C6-C7-C8-C9 98°; hydrogen bond N1-H···O17 1.92 Å | 0.019